Reaction enthalpies from bond strengths (computed, gas phase, 298.15 K, bond dissociation enthalpies in kJ/mol, from a machine-learned potential, ±2 kJ/mol)

NC(=O)c1c[nH]c(Br)n1 + CCl (chloromethane) → C (methane) + NC(=O)c1nc(Br)[nH]c1Cl
Broken: H-C in NC(=O)c1c[nH]c(Br)n1 512.1, C-Cl in CCl (chloromethane) 349.7
Formed: H-C in C (methane) 438.0, C-Cl in NC(=O)c1nc(Br)[nH]c1Cl 422.5
ΔH = 861.8 - 860.5 = 1.3 kJ/mol